Calculated positions (bohr), a relaxed molecule. Atoms in the order of the SMILES, hydrogens last

**O=C(O)C/C=N\CO**

Positions:
O1 0.828 3.493 0.284
C2 2.061 1.801 1.199
O3 3.509 2.145 3.246
C4 2.101 -0.884 0.266
C5 -0.290 -2.239 1.140
N6 -2.508 -2.187 0.248
C7 -3.336 -0.779 -1.939
O8 -1.550 0.521 -3.407
H9 3.307 3.892 3.744
H10 3.730 -1.846 1.062
H11 2.202 -0.856 -1.780
H12 -0.033 -3.387 2.825
H13 -4.229 -2.145 -3.188
H14 -4.803 0.495 -1.241
H15 -0.985 1.976 -2.459